**Bonds broken and formed, computed (gas phase, 298.15 K, bond dissociation enthalpies in kJ/mol, from a machine-learned potential, ±2 kJ/mol)**

C#CCc1ccn[nH]1 + ClCl -> C#CC(Cl)c1ccn[nH]1 + Cl
Broken: C-H in C#CCc1ccn[nH]1 331, Cl-Cl in ClCl 242
Formed: C-Cl in C#CC(Cl)c1ccn[nH]1 244, H-Cl in Cl 431
ΔH = 573 - 675 = -102 kJ/mol

C#Cc1cc(-c2ccccc2)n[nH]1 + N -> C#Cc1cc(N)n[nH]1 + c1ccccc1
Broken: C-C in C#Cc1cc(-c2ccccc2)n[nH]1 520, N-H in N 449
Formed: C-N in C#Cc1cc(N)n[nH]1 458, C-H in c1ccccc1 471
ΔH = 969 - 929 = 40 kJ/mol

C#Cc1cc(CN)[nH]n1 + ClCl -> Cl + C#Cc1n[nH]c(CN)c1Cl
Broken: H-C in C#Cc1cc(CN)[nH]n1 507, Cl-Cl in ClCl 242
Formed: H-Cl in Cl 431, C-Cl in C#Cc1n[nH]c(CN)c1Cl 428
ΔH = 749 - 859 = -110 kJ/mol